Bonds broken and formed, calculated (isolated molecules, 298.15 K, bond dissociation enthalpies in kcal/mol, ±0.5 kcal/mol)

C=CCNC=CN + ClCl (chlorine) → C=CC(Cl)NC=CN + Cl (hydrogen chloride)
Broken: C-H in C=CCNC=CN 76.3, Cl-Cl in ClCl (chlorine) 57.8
Formed: C-Cl in C=CC(Cl)NC=CN 65.6, H-Cl in Cl (hydrogen chloride) 103.0
ΔH = 134.1 - 168.6 = -34.5 kcal/mol